Isomers, computed (gas phase, 298.15 K)

C5H7F5O3 (±0.6 kcal/mol)

{"isomer": "O[C@@H](CC(F)F)[C@H](O)OC(F)(F)F", "enthalpy_above_the_lowest_of_these_kcal_per_mol": 0.0}
{"isomer": "CO[C@](O)(COC(F)(F)F)C(F)F", "enthalpy_above_the_lowest_of_these_kcal_per_mol": 13.3}
{"isomer": "CO[C@](O)(CC(F)F)OC(F)(F)F", "enthalpy_above_the_lowest_of_these_kcal_per_mol": 4.1}

C9H9NO3 (±0.2 kcal/mol)

{"isomer": "COC(=O)/C(=N/O)c1ccccc1", "enthalpy_above_the_lowest_of_these_kcal_per_mol": 0.8}
{"isomer": "COC(=O)/C(=N\\O)c1ccccc1", "enthalpy_above_the_lowest_of_these_kcal_per_mol": 0.0}